# Electron affinities of radicals, computed (isolated molecules, 298.15 K, machine-learned potential, ±1.8 kJ/mol)

| radical | anion | electron affinity (kJ/mol) |
| --- | --- | --- |
| [C]#CC[SiH3] | [C-]#CC[SiH3] | 284 |
| CSC(C)([O])C#N | CSC(C)([O-])C#N | 314 |
| [O]C(=O)C=CC=CC=O | O=CC=CC=CC(=O)[O-] | 379 |